## Reaction thermochemistry (computed, gas phase, 298.15 K, ±0.7 kcal/mol)

reaction	reaction enthalpy (kcal/mol)
C1NCC2CNSC2N1 + ClCl (chlorine) ⇌ ClC1NSC2NCNCC12 + Cl (hydrogen chloride)	-29.2
C1NCC2CNSC2N1 + ClCl (chlorine) ⇌ ClC1NCC2CNSC2N1 + Cl (hydrogen chloride)	-35.8
CCCC(CCc1ccccc1)OC + O[N+](=O)[O-] (nitric acid) ⇌ CCCC(CCc1ccccc1[N+](=O)[O-])OC + O (water)	-28.6
CCCC(CCc1ccccc1)OC + ClCl (chlorine) ⇌ CCCC(CCc1ccc(Cl)cc1)OC + Cl (hydrogen chloride)	-28.9
CCCC(CCc1ccccc1)OC + C (methane) ⇌ CCCC (butane) + COCCCc1ccccc1	4.9
CCCC(CCc1ccccc1)OC + O[N+](=O)[O-] (nitric acid) ⇌ CCCC(CCc1cccc([N+](=O)[O-])c1)OC + O (water)	-31.8
CCCC(CCc1ccccc1)OC + ClCl (chlorine) ⇌ CCCC(Cl)(CCc1ccccc1)OC + Cl (hydrogen chloride)	-35.0
CCCC(CCc1ccccc1)OC + ClCl (chlorine) ⇌ COC(CCc1ccccc1)CC(C)Cl + Cl (hydrogen chloride)	-31.8
CCCC(CCc1ccccc1)OC + ClCl (chlorine) ⇌ CCCC(CCc1cccc(Cl)c1)OC + Cl (hydrogen chloride)	-29.9
NC(=O)c1cc(S)c(F)o1 + O (water) ⇌ N (ammonia) + O=C(O)c1cc(S)c(F)o1	2.4
NC(=O)c1cc(S)c(F)o1 + ClCl (chlorine) ⇌ NC(=O)c1oc(F)c(S)c1Cl + Cl (hydrogen chloride)	-24.8
NC(=O)c1cc(S)c(F)o1 + C (methane) ⇌ Cc1cc(S)c(F)o1 + NC=O (formamide)	7.4
NC(=O)c1cc(S)c(F)o1 + O[N+](=O)[O-] (nitric acid) ⇌ NC(=O)c1oc(F)c(S)c1[N+](=O)[O-] + O (water)	-21.2
O=[N+]([O-])C1(O)CCOC1 + 3 [H][H] (hydrogen) ⇌ NC1(O)CCOC1 + 2 O (water)	-107.0
O=[N+]([O-])C1(O)CCOC1 ⇌ O=[N+]([O-])C1=CCOC1 + O (water)	17.3
O=[N+]([O-])C1(O)CCOC1 ⇌ O=[N+]([O-])C1=COCC1 + O (water)	11.6
O=[N+]([O-])C1(O)CCOC1 + ClCl (chlorine) ⇌ O=[N+]([O-])C1(O)COC(Cl)C1 + Cl (hydrogen chloride)	-32.3
O=[N+]([O-])C1(O)CCOC1 + ClCl (chlorine) ⇌ O=[N+]([O-])C1(O)COCC1Cl + Cl (hydrogen chloride)	-27.3